Interaction energies, calculated (gas phase, molecules kept rigid in the shapes that they have in contact, zero with the same shapes far apart, ±0.1 kcal/mol)

**C/C=C/CC#N and hydrogen sulfide (S), C···S**

distance (Å)	interaction energy (kcal/mol)
3.25	-2.1
3.45	-3.3
3.65	-3.6
3.85	-3.4
4.05	-3.1
4.35	-2.5
4.65	-1.9
5.15	-1.3
5.65	-0.9
6.65	-0.4
7.65	-0.2
9.65	-0.1

**propane (CCC) and trimethylamine (CN(C)C), C···N**

distance (Å)	interaction energy (kcal/mol)
3.18	-1.3
3.38	-2.3
3.58	-2.6
3.78	-2.4
3.98	-2.1
4.28	-1.7
4.58	-1.2
5.08	-0.7
5.58	-0.4
6.58	-0.2
7.58	-0.1
9.58	0.0